Computed effects of one substituent (isolated molecules, 298.15 K, ±2 kJ/mol):

Bond dissociation enthalpy:

substituent	molecule	product	bond dissociation enthalpy (kJ/mol)
cyclopropyl	COc1cc(C2CC2)on1	COc1[c]c(C2CC2)on1 + [H]	510
benzyl	COc1cc(Cc2ccccc2)on1	COc1[c]c(Cc2ccccc2)on1 + [H]	511
H	COc1ccon1	COc1[c]con1 + [H]	512
methoxy	COc1cc(OC)on1	COc1[c]c(OC)on1 + [H]	513
bromo	COc1cc(Br)on1	COc1[c]c(Br)on1 + [H]	516
acetyl	COc1cc(C(C)=O)on1	COc1[c]c(C(C)=O)on1 + [H]	516
hydroxy	COc1cc(O)on1	COc1[c]c(O)on1 + [H]	517
nitro	COc1cc([N+](=O)[O-])on1	COc1[c]c([N+](=O)[O-])on1 + [H]	519

substituent	molecule	product	bond dissociation enthalpy (kJ/mol)
carbamoyl	NC(=O)c1cccc(C(N)=O)c1	NC(=O)c1[c]ccc(C(N)=O)c1 + [H]	465
dimethylamino	CN(C)c1cccc(C(N)=O)c1	CN(C)c1[c]ccc(C(N)=O)c1 + [H]	466
acetyl	CC(=O)c1cccc(C(N)=O)c1	CC(=O)c1[c]ccc(C(N)=O)c1 + [H]	469
methoxymethyl	COCc1cccc(C(N)=O)c1	COCc1[c]ccc(C(N)=O)c1 + [H]	472
methyl	Cc1cccc(C(N)=O)c1	Cc1[c]ccc(C(N)=O)c1 + [H]	472
benzyl	NC(=O)c1cccc(Cc2ccccc2)c1	NC(=O)c1cc[c]c(Cc2ccccc2)c1 + [H]	472
H	NC(=O)c1ccccc1	NC(=O)c1cc[c]cc1 + [H]	472
hydroxy	NC(=O)c1cccc(O)c1	NC(=O)c1cc[c]c(O)c1 + [H]	478

Proton affinity:

substituent	molecule	product	proton affinity (kJ/mol)
fluoro	NC(C(=O)NCF)C1CC1	NC(C(=[OH+])NCF)C1CC1	894
bromo	NC(C(=O)NCBr)C1CC1	NC(C(=[OH+])NCBr)C1CC1	908
formyl	NC(C(=O)NCC=O)C1CC1	NC(C(=[OH+])NCC=O)C1CC1	927
methyl	CCNC(=O)C(N)C1CC1	CCNC(=[OH+])C(N)C1CC1	944
benzyl	NC(C(=O)NCCc1ccccc1)C1CC1	NC(C(=[OH+])NCCc1ccccc1)C1CC1	945
carbamoyl	NC(=O)CNC(=O)C(N)C1CC1	NC(=O)CNC(=[OH+])C(N)C1CC1	946
acetamido	CC(=O)NCNC(=O)C(N)C1CC1	CC(=O)NCNC(=[OH+])C(N)C1CC1	958
aminomethyl	NCCNC(=O)C(N)C1CC1	NCCNC(=[OH+])C(N)C1CC1	993